## Enthalpies of homolysis, computed (gas phase, 298.15 K, ±0.5 kcal/mol)

### COc1nn[nH]n1

bond	radicals formed	enthalpy of homolysis (kcal/mol)
C-O	methyl radical ([CH3]) + [O]c1nn[nH]n1	71.0
C-H	[CH2]Oc1nn[nH]n1 + hydrogen atom ([H])	99.7
N-H	COC1=N[N]N=N1 + hydrogen atom ([H])	101.6
C-O	methoxy radical (C[O]) + [c]1nn[nH]n1	112.2

### NC(=O)CC(S)C(=O)NCC=O

bond	radicals formed	enthalpy of homolysis (kcal/mol)
C-S	NC(=O)C[CH]C(=O)NCC=O + sulfanyl radical ([SH])	67.5
C-C	[CH2]C(N)=O + O=CCNC(=O)[CH]S	74.0
C-C	[CH2]NC(=O)C(S)CC(N)=O + formyl radical ([CH]=O)	76.6
C-H	NC(=O)CC(S)C(=O)N[CH]C=O + hydrogen atom ([H])	81.9
C-C	NC(=O)C[CH]S + O=[C]NCC=O	84.2
C-H	NC(=O)C[C](S)C(=O)NCC=O + hydrogen atom ([H])	87.0
S-H	NC(=O)CC([S])C(=O)NCC=O + hydrogen atom ([H])	88.2
C-C	N[C]=O + [CH2]C(S)C(=O)NCC=O	89.2
C-H	NC(=O)CC(S)C(=O)NC[C]=O + hydrogen atom ([H])	89.9
C-N	[NH]C(=O)C(S)CC(N)=O + [CH2]C=O	91.3
C-H	NC(=O)[CH]C(S)C(=O)NCC=O + hydrogen atom ([H])	94.3
C-N	NC(=O)CC(S)[C]=O + [NH]CC=O	101.4
C-N	amino radical ([NH2]) + O=[C]CC(S)C(=O)NCC=O	101.9
N-H	NC(=O)CC(S)C(=O)[N]CC=O + hydrogen atom ([H])	111.0
N-H	[NH]C(=O)CC(S)C(=O)NCC=O + hydrogen atom ([H])	114.1